Calculated conformers (gas phase, atoms numbered as in the SMILES, hydrogens last, machine-learned potential, ±0.1 kcal/mol):

**CO/C(CSC)=N\CC#N**

{"conformer": "1", "shape": "C1-O2-C3-C4 -10°; O2-C3-C4-S5 -73°; C3-C4-S5-C6 -59°; C3-N7-C8-C9 75°", "energy_above_the_lowest_kcal_per_mol": 0.00}
{"conformer": "2", "shape": "C1-O2-C3-C4 13°; O2-C3-C4-S5 73°; C3-C4-S5-C6 68°; C3-N7-C8-C9 69°", "energy_above_the_lowest_kcal_per_mol": 0.35}
{"conformer": "3", "shape": "C1-O2-C3-C4 -7°; O2-C3-C4-S5 -76°; C3-C4-S5-C6 -67°; C3-N7-C8-C9 176°", "energy_above_the_lowest_kcal_per_mol": 0.65}

**O=C(O)[C@@H](Nc1cccs1)c1ccc(Cl)cc1**

{"conformer": "1", "shape": "O1-C2-O3-H18 -1°; O1-C2-C4-N5 2°; C2-C4-N5-C6 -156°; C4-N5-C6-C7 -19°; C2-C4-C11-C12 90°", "energy_above_the_lowest_kcal_per_mol": 0.00}
{"conformer": "2", "shape": "O1-C2-O3-H18 -1°; O1-C2-C4-N5 1°; C2-C4-N5-C6 -153°; C4-N5-C6-C7 151°; C2-C4-C11-C12 91°", "energy_above_the_lowest_kcal_per_mol": 0.58}
{"conformer": "3", "shape": "O1-C2-O3-H18 -1°; O1-C2-C4-N5 -36°; C2-C4-N5-C6 -62°; C4-N5-C6-C7 -16°; C2-C4-C11-C12 131°", "energy_above_the_lowest_kcal_per_mol": 1.59}
{"conformer": "4", "shape": "O1-C2-O3-H18 1°; O1-C2-C4-N5 170°; C2-C4-N5-C6 -159°; C4-N5-C6-C7 -14°; C2-C4-C11-C12 76°", "energy_above_the_lowest_kcal_per_mol": 2.25}
{"conformer": "5", "shape": "O1-C2-O3-H18 -175°; O1-C2-C4-N5 159°; C2-C4-N5-C6 -83°; C4-N5-C6-C7 19°; C2-C4-C11-C12 145°", "energy_above_the_lowest_kcal_per_mol": 2.28}

**COC[C@@H](O)CN**

{"conformer": "1", "shape": "C1-O2-C3-C4 175°; O2-C3-C4-O5 -74°; C3-C4-O5-H14 96°; C3-C4-C6-N7 -81°; C4-C6-N7-H17 -165°; hydrogen bond O5-H···N7 2.05 Å; hydrogen bond N7-H···O2 2.22 Å", "energy_above_the_lowest_kcal_per_mol": 0.00}
{"conformer": "2", "shape": "C1-O2-C3-C4 -175°; O2-C3-C4-O5 58°; C3-C4-O5-H14 -44°; C3-C4-C6-N7 -59°; C4-C6-N7-H17 -177°; hydrogen bond O5-H···O2 2.22 Å", "energy_above_the_lowest_kcal_per_mol": 0.21}
{"conformer": "3", "shape": "C1-O2-C3-C4 -175°; O2-C3-C4-O5 58°; C3-C4-O5-H14 -48°; C3-C4-C6-N7 -180°; C4-C6-N7-H17 54°; hydrogen bond O5-H···O2 2.27 Å", "energy_above_the_lowest_kcal_per_mol": 0.51}
{"conformer": "4", "shape": "C1-O2-C3-C4 -176°; O2-C3-C4-O5 57°; C3-C4-O5-H14 -50°; C3-C4-C6-N7 176°; C4-C6-N7-H17 175°", "energy_above_the_lowest_kcal_per_mol": 0.60}
{"conformer": "5", "shape": "C1-O2-C3-C4 -176°; O2-C3-C4-O5 56°; C3-C4-O5-H14 -45°; C3-C4-C6-N7 -64°; C4-C6-N7-H17 -50°; hydrogen bond O5-H···O2 2.22 Å", "energy_above_the_lowest_kcal_per_mol": 1.08}

**C#CC/C=C/O[C@@H](C=C)CF**

{"conformer": "1", "shape": "C2-C3-C4-C5 4°; C4-C5-O6-C7 -7°; C5-O6-C7-C8 82°; O6-C7-C8-C9 9°; O6-C7-C10-F11 71°", "energy_above_the_lowest_kcal_per_mol": 0.00}
{"conformer": "2", "shape": "C2-C3-C4-C5 123°; C4-C5-O6-C7 -7°; C5-O6-C7-C8 82°; O6-C7-C8-C9 8°; O6-C7-C10-F11 70°", "energy_above_the_lowest_kcal_per_mol": 0.14}
{"conformer": "3", "shape": "C2-C3-C4-C5 -1°; C4-C5-O6-C7 -173°; C5-O6-C7-C8 78°; O6-C7-C8-C9 8°; O6-C7-C10-F11 70°", "energy_above_the_lowest_kcal_per_mol": 0.41}
{"conformer": "4", "shape": "C2-C3-C4-C5 123°; C4-C5-O6-C7 2°; C5-O6-C7-C8 75°; O6-C7-C8-C9 -135°; O6-C7-C10-F11 -69°", "energy_above_the_lowest_kcal_per_mol": 1.12}
{"conformer": "5", "shape": "C2-C3-C4-C5 3°; C4-C5-O6-C7 158°; C5-O6-C7-C8 158°; O6-C7-C8-C9 -4°; O6-C7-C10-F11 175°", "energy_above_the_lowest_kcal_per_mol": 1.22}

**C#CC/C=C\O[C@@H](C=C)CF**

{"conformer": "1", "shape": "C2-C3-C4-C5 128°; C4-C5-O6-C7 178°; C5-O6-C7-C8 153°; O6-C7-C8-C9 0°; O6-C7-C10-F11 68°", "energy_above_the_lowest_kcal_per_mol": 0.00}
{"conformer": "2", "shape": "C2-C3-C4-C5 132°; C4-C5-O6-C7 173°; C5-O6-C7-C8 72°; O6-C7-C8-C9 -126°; O6-C7-C10-F11 65°", "energy_above_the_lowest_kcal_per_mol": 0.01}
{"conformer": "3", "shape": "C2-C3-C4-C5 -131°; C4-C5-O6-C7 170°; C5-O6-C7-C8 157°; O6-C7-C8-C9 2°; O6-C7-C10-F11 69°", "energy_above_the_lowest_kcal_per_mol": 0.06}
{"conformer": "4", "shape": "C2-C3-C4-C5 124°; C4-C5-O6-C7 162°; C5-O6-C7-C8 156°; O6-C7-C8-C9 -5°; O6-C7-C10-F11 175°", "energy_above_the_lowest_kcal_per_mol": 0.53}
{"conformer": "5", "shape": "C2-C3-C4-C5 130°; C4-C5-O6-C7 -176°; C5-O6-C7-C8 153°; O6-C7-C8-C9 -133°; O6-C7-C10-F11 65°", "energy_above_the_lowest_kcal_per_mol": 0.58}

**N[C@@](O)(F)[C@@]12C[C@@H](C(=O)O)C[C@@H]1[C@@H](O)[C@@H](C(=O)O)[C@@H](Br)N2**

{"conformer": "1", "shape": "H22-N1-C2-O3 -28°; N1-C2-O3-H24 -110°; N1-C2-C5-C6 -49°; C6-C7-C8-O9 130°; C7-C8-O10-H28 -178°; hydrogen bond O3-H···O14 1.77 Å; hydrogen bond O14-H···O17 2.06 Å", "energy_above_the_lowest_kcal_per_mol": 0.00}
{"conformer": "2", "shape": "H22-N1-C2-O3 151°; N1-C2-O3-H24 6°; N1-C2-C5-C6 -179°; C6-C7-C8-O9 105°; C7-C8-O10-H28 178°; hydrogen bond N1-H···O14 1.93 Å; hydrogen bond O14-H···O17 2.08 Å", "energy_above_the_lowest_kcal_per_mol": 1.22}
{"conformer": "3", "shape": "H22-N1-C2-O3 -160°; N1-C2-O3-H24 172°; N1-C2-C5-C6 -55°; C6-C7-C8-O9 92°; C7-C8-O10-H28 177°; hydrogen bond O14-H···O3 1.93 Å", "energy_above_the_lowest_kcal_per_mol": 2.13}
{"conformer": "4", "shape": "H22-N1-C2-O3 -163°; N1-C2-O3-H24 167°; N1-C2-C5-C6 -54°; C6-C7-C8-O9 64°; C7-C8-O10-H28 -2°; hydrogen bond O14-H···O3 1.86 Å; hydrogen bond O18-H···O14 1.76 Å", "energy_above_the_lowest_kcal_per_mol": 4.25}
{"conformer": "5", "shape": "H22-N1-C2-O3 32°; N1-C2-O3-H24 -156°; N1-C2-C5-C6 -50°; C6-C7-C8-O9 -126°; C7-C8-O10-H28 0°; C2 on C5 equatorial; C6 on C5 axial; C11 on C12 equatorial; O14 on C13 equatorial; C16 on C15 axial; Br20 on C19 equatorial; hydrogen bond O3-H···O17 2.10 Å; hydrogen bond O3-H···N21 2.22 Å; hydrogen bond O10-H···N1 1.84 Å", "energy_above_the_lowest_kcal_per_mol": 4.45}